# Conformers of CC(=O)N[C@H]1C(=O)NC(=O)[C@H]1c1ccc(Cl)cc1 (calculated, gas phase, atoms numbered as in the SMILES, hydrogens last, ±0.1 kcal/mol)

conformer: shape, relative energy (kcal/mol)
1: C1-C2-N4-C5 -178°; C2-N4-C5-C6 170°; C9-C11-C12-C13 36°, 0.00
2: C1-C2-N4-C5 -176°; C2-N4-C5-C6 169°; C9-C11-C12-C13 -147°, 0.05
3: C1-C2-N4-C5 176°; C2-N4-C5-C6 -49°; C9-C11-C12-C13 -156°, 1.76